Calculated proton affinities (gas phase, 298.15 K, ±3 kJ/mol)

CC(C)(C)c1cccc(NC(=O)CC#N)c1:

ion formed: atom, proton affinity (kJ/mol)
CC(C)(C)c1cccc(NC(=[OH+])CC#N)c1: O, 865.7
CC(C)(C)c1cccc(NC(=O)CC#[NH+])c1: N, 790.5

CC(C)(C)c1cccc(NC(=O)CC(F)(F)F)c1:

CC(C)(C)c1cccc(NC(=[OH+])CC(F)(F)F)c1: O, 866.9

CC(C)(C)c1cccc(NC(=O)CC2CC2)c1:

CC(C)(C)c1cccc(NC(=[OH+])CC2CC2)c1: O, 920.3

CC(C)(C)c1cccc(NC(=O)CC=O)c1:

CC(C)(C)c1cccc(NC(=[OH+])CC=O)c1: O, 898.6

CC(C)(C)c1cccc(NC(=O)CCN)c1:

CC(C)(C)c1cccc(NC(=O)CC[NH3+])c1: N, 962.0
CC(C)(C)c1cccc(NC(=[OH+])CCN)c1: O, 958.6

CC(C)(C)c1cccc(NC(=O)CN)c1:

CC(C)(C)c1cccc(NC(=[OH+])CN)c1: O, 922.5
CC(C)(C)c1cccc(NC(=O)C[NH3+])c1: N, 921.5

CC(C)(C)c1cccc(NC(=O)CS(C)(=O)=O)c1:

CC(C)(C)c1cccc(NC(=[OH+])CS(C)(=O)=O)c1: O, 881.9

CC(C)CC(=O)Nc1cccc(Br)c1:

CC(C)CC(=[OH+])Nc1cccc(Br)c1: O, 888.0